Conformers of C=C[C@@]12C[C@@](Br)(C=O)S[C@@]1(C#CF)C[C@H]2Cl (computed, isolated molecules, atoms numbered as in the SMILES, hydrogens last, ±0.004 eV)

| conformer | shape | energy above the lowest (eV) |
| --- | --- | --- |
| 1 | C1-C2-C3-C4 41°; C4-C5-C7-O8 -15° | 0.000 |
| 2 | C1-C2-C3-C4 -118°; C4-C5-C7-O8 -10° | 0.075 |
| 3 | C1-C2-C3-C4 -111°; C4-C5-C7-O8 138° | 0.155 |